Conformers (computed, isolated molecules, atoms numbered as in the SMILES, hydrogens last, ±0.004 eV)

**c1ccc(/N=N/[C@@H]2CC[C@@H]3CCNC[C@@H]3CC2)cc1**

conformer,shape,ΔE (eV)
1,C3-C4-N5-N6 3°; N5-N6-C7-C8 -129°; C9 on C10 equatorial; C16 on C15 axial,0.000
2,C3-C4-N5-N6 176°; N5-N6-C7-C8 -122°; C9 on C10 equatorial; C16 on C15 axial,0.015
3,C3-C4-N5-N6 -5°; N5-N6-C7-C8 16°; C9 on C10 equatorial; C16 on C15 axial,0.044
4,C3-C4-N5-N6 0°; N5-N6-C7-C8 -115°; C9 on C10 axial; C16 on C15 equatorial,0.049
5,C3-C4-N5-N6 169°; N5-N6-C7-C8 112°; C9 on C10 equatorial; C16 on C15 axial,0.095

**c1ccc(/N=N/[C@@H]2CC[C@@H]3CCNC[C@H]3CC2)cc1**

conformer,shape,ΔE (eV)
1,C3-C4-N5-N6 -180°; N5-N6-C7-C8 -107°; C9 on C10 equatorial; C16 on C15 equatorial,0.000
2,C3-C4-N5-N6 -9°; N5-N6-C7-C8 -129°; C9 on C10 equatorial; C16 on C15 equatorial,0.022
3,C3-C4-N5-N6 11°; N5-N6-C7-C8 -116°; C9 on C10 equatorial; C16 on C15 equatorial,0.023
4,C3-C4-N5-N6 177°; N5-N6-C7-C8 105°; C9 on C10 equatorial; C16 on C15 equatorial,0.069
5,C3-C4-N5-N6 176°; N5-N6-C7-C8 -107°; C9 on C10 equatorial; C16 on C15 equatorial,0.133

**c1ccc(/N=N/[C@@H]2CC[C@H]3CCNC[C@@H]3CC2)cc1**

conformer,shape,ΔE (eV)
1,C3-C4-N5-N6 4°; N5-N6-C7-C8 -105°; C9 on C10 equatorial; C16 on C15 equatorial,0.000
2,C3-C4-N5-N6 -179°; N5-N6-C7-C8 -108°; C9 on C10 equatorial; C16 on C15 equatorial,0.023
3,C3-C4-N5-N6 15°; N5-N6-C7-C8 -103°; C9 on C10 equatorial; C16 on C15 equatorial,0.027
4,C3-C4-N5-N6 -180°; N5-N6-C7-C8 108°; C9 on C10 equatorial; C16 on C15 equatorial,0.077

**c1ccc(/N=N/[C@@H]2CC[C@H]3CCNC[C@H]3CC2)cc1**

conformer,shape,ΔE (eV)
1,C3-C4-N5-N6 -2°; N5-N6-C7-C8 -125°; C9 on C10 equatorial; C16 on C15 axial,0.000
2,C3-C4-N5-N6 -7°; N5-N6-C7-C8 -131°; C9 on C10 equatorial; C16 on C15 axial,0.014
3,C3-C4-N5-N6 172°; N5-N6-C7-C8 -112°; C9 on C10 equatorial; C16 on C15 axial,0.049
4,C3-C4-N5-N6 7°; N5-N6-C7-C8 78°; C9 on C10 equatorial; C16 on C15 axial,0.080
5,C3-C4-N5-N6 10°; N5-N6-C7-C8 52°; C9 on C10 equatorial; C16 on C15 axial,0.147